# Isomers of C10H10FNO2, calculated (gas phase, 298.15 K, from a machine-learned potential, ±0.2 kcal/mol)

| isomer | relative enthalpy (kcal/mol) |
| --- | --- |
| N#Cc1ccc([C@@H](O)[C@@H](O)CF)cc1 | 0.0 |
| N#Cc1ccc([C@@H](O)[C@H](O)CF)cc1 | 0.2 |